**Acidities, computed (gas phase, 298.15 K, machine-learned potential, ±1.8 kJ/mol)**

CO[SiH2]B(O)O

ion formed	atom	deprotonation enthalpy (kJ/mol)
CO[SiH2]B([O-])O	O	1475.0

N#CC1CCN(C=O)C1

ion formed	atom	deprotonation enthalpy (kJ/mol)
N#C[C-]1CCN(C=O)C1	C	1513.1

OCCc1cnn[nH]1

ion formed	atom	deprotonation enthalpy (kJ/mol)
OCCc1cnn[n-]1	N	1415.3

NCCN=CCCl

ion formed	atom	deprotonation enthalpy (kJ/mol)
[NH-]CCN=CCCl	N	1613.3

C#CCC(C=C)OC=C

ion formed	atom	deprotonation enthalpy (kJ/mol)
[C-]#CCC(C=C)OC=C	C	1565.4

OCc1nnns1

ion formed	atom	deprotonation enthalpy (kJ/mol)
[O-]Cc1nnns1	O	1461.2

C=C(O)CCOC

ion formed	atom	deprotonation enthalpy (kJ/mol)
C=C([O-])CCOC	O	1488.3